Bonds broken and formed, calculated (gas phase, 298.15 K, bond dissociation enthalpies in kcal/mol, from a machine-learned potential, ±0.6 kcal/mol)

CC(=O)c1nc(S(C)(=O)=O)c[nH]1 + hydrogen sulfide (S) -> CS(=O)(=O)c1c[nH]c(S)n1 + acetaldehyde (CC=O): ΔH 16.3 kcal/mol
  broken: C-C in CC(=O)c1nc(S(C)(=O)=O)c[nH]1 106.7, S-H in hydrogen sulfide (S) 90.9
  formed: C-S in CS(=O)(=O)c1c[nH]c(S)n1 92.2, C-H in acetaldehyde (CC=O) 89.1

CC(=O)OCNC(=O)C[N+](=O)[O-] + hydrogen bromide (Br) -> CC(=O)OCBr + NC(=O)C[N+](=O)[O-]: ΔH 7.1 kcal/mol
  broken: C-N in CC(=O)OCNC(=O)C[N+](=O)[O-] 101.2, Br-H in hydrogen bromide (Br) 87.2
  formed: C-Br in CC(=O)OCBr 66.2, N-H in NC(=O)C[N+](=O)[O-] 115.1

C=CCSCOC + hydrogen peroxide (OO) -> C=C(O)CSCOC + water (O): ΔH -68.6 kcal/mol
  broken: C-H in C=CCSCOC 109.3, O-O in hydrogen peroxide (OO) 50.1
  formed: C-O in C=C(O)CSCOC 109.4, H-O in water (O) 118.6

C=CC=C(C=O)c1ccc(C(F)(F)F)cc1 + hydrogen bromide (Br) -> C=CC=C(C(=O)Br)c1ccc(C(F)(F)F)cc1 + hydrogen ([H][H]): ΔH 6.7 kcal/mol
  broken: C-H in C=CC=C(C=O)c1ccc(C(F)(F)F)cc1 90.6, Br-H in hydrogen bromide (Br) 87.2
  formed: C-Br in C=CC=C(C(=O)Br)c1ccc(C(F)(F)F)cc1 67.0, H-H in hydrogen ([H][H]) 104.1